Geometry and vibrations, calculated (gas phase, Å, at the energy minimum):

CN(C)[C@H](O)C(=O)OCC#N, C6H10N2O3:

Frequencies (harmonic, cm-1): 30, 52, 63, 92, 147, 224, 229, 235, 260, 275, 324, 350, 375, 388, 406, 449, 579, 644, 667, 790, 891, 920, 936, 1034, 1051, 1074, 1086, 1100, 1119, 1191, 1220, 1247, 1279, 1315, 1320, 1393, 1405, 1445, 1460, 1477, 1482, 1490, 1502, 1515, 1529, 1800, 2304, 2999, 3001, 3073, 3085, 3089, 3098, 3125, 3129, 3163, 3765
Zero-point energy: 440.8 kJ/mol
Entropy at 298.15 K (vibrations below 60 cm^-1 counted as 60): 455.2 J/(mol K)
Rotational constants (GHz): 2.466, 0.584, 0.553

21
CN(C)[C@H](O)C(=O)OCC#N C6H10N2O3
C 1.514 -2.280 -1.143
H -2.106 -0.329 2.016
C -0.491 1.739 2.083
O -0.630 1.892 -0.849
H -0.833 1.395 3.057
N -0.454 0.604 1.170
H -1.159 2.534 1.736
C -1.775 0.007 1.035
H 0.512 2.147 2.195
H 1.096 1.426 0.116
H -2.516 0.707 0.636
H -1.002 1.411 -1.597
C 2.378 -2.012 -2.299
O 1.265 -1.093 -0.393
C 0.353 -0.273 -0.935
N 3.077 -1.816 -3.197
O -0.221 -0.497 -1.969
H 0.580 -2.718 -1.487
H -1.732 -0.863 0.379
C 0.124 0.975 -0.093
H 2.020 -2.956 -0.462

OC[C@H](Cl)CCl, C3H6Cl2O:

Frequencies (harmonic, cm-1): 84, 156, 204, 242, 295, 352, 399, 602, 710, 773, 886, 945, 996, 1094, 1133, 1190, 1226, 1253, 1317, 1364, 1407, 1426, 1486, 1505, 3045, 3110, 3114, 3119, 3181, 3816
Zero-point energy: 241.8 kJ/mol
Entropy at 298.15 K (vibrations below 60 cm^-1 counted as 60): 353.8 J/(mol K)
Rotational constants (GHz): 3.371, 1.374, 1.082

12
OC[C@H](Cl)CCl C3H6Cl2O
H -2.156 0.208 0.395
H -0.115 1.324 -1.174
H -1.218 0.044 -1.704
H 0.402 0.342 1.655
O -1.599 0.944 0.128
H 1.638 -0.902 1.337
Cl -0.698 -1.995 0.263
C 0.259 -0.574 -0.285
C -0.697 0.466 -0.843
Cl 2.206 1.170 0.390
C 1.057 -0.094 0.908
H 0.920 -0.935 -1.069

C/N=C(/CC(=O)OC)[S@](C)=O, C6H11NO3S:

Frequencies (harmonic, cm-1): 32, 69, 108, 127, 156, 167, 171, 183, 204, 227, 260, 274, 302, 340, 376, 393, 478, 534, 584, 670, 691, 755, 901, 926, 960, 983, 1034, 1055, 1094, 1110, 1121, 1186, 1186, 1219, 1233, 1254, 1330, 1385, 1435, 1443, 1457, 1474, 1481, 1491, 1497, 1508, 1519, 1715, 1786, 3018, 3054, 3068, 3078, 3098, 3130, 3138, 3151, 3156, 3180, 3184
Zero-point energy: 455.4 kJ/mol
Entropy at 298.15 K (vibrations below 60 cm^-1 counted as 60): 471.0 J/(mol K)
Rotational constants (GHz): 1.633, 0.646, 0.567

22
C/N=C(/CC(=O)OC)[S@](C)=O C6H11NO3S
O 0.759 -2.012 -0.260
H 2.358 -0.251 4.012
H -0.906 1.618 -3.839
H -1.108 -0.054 -3.280
C 0.790 0.416 1.298
H -1.748 -0.857 0.379
O 1.813 0.196 2.125
C 1.270 0.748 -0.092
N -0.197 1.330 -1.916
C 0.246 0.435 -1.144
C -1.780 -1.315 -0.605
C 1.429 -0.117 3.469
H 2.195 0.206 -0.280
H 0.840 -1.030 3.482
H 1.469 1.818 -0.142
C -1.132 0.995 -2.977
H -2.106 -2.351 -0.554
H -2.140 1.247 -2.647
H -2.420 -0.755 -1.284
S -0.110 -1.367 -1.277
H 0.846 0.696 3.894
O -0.367 0.402 1.638

C/N=C(\CC(=O)OC)[S@](C)=O, C6H11NO3S:

Frequencies (harmonic, cm-1): 30, 64, 78, 82, 120, 153, 172, 174, 200, 223, 275, 283, 319, 346, 386, 405, 451, 553, 578, 687, 712, 760, 896, 926, 958, 986, 1026, 1045, 1093, 1115, 1126, 1166, 1186, 1218, 1235, 1250, 1324, 1370, 1434, 1453, 1459, 1471, 1480, 1493, 1497, 1508, 1510, 1736, 1786, 3035, 3052, 3068, 3085, 3114, 3124, 3140, 3152, 3164, 3172, 3184
Zero-point energy: 455.1 kJ/mol
Entropy at 298.15 K (vibrations below 60 cm^-1 counted as 60): 480.2 J/(mol K)
Rotational constants (GHz): 1.273, 0.750, 0.576

22
C/N=C(\CC(=O)OC)[S@](C)=O C6H11NO3S
H -0.993 1.211 -1.765
H 3.233 1.515 -0.444
H -3.054 -0.572 3.136
O -1.408 -0.681 1.980
H 4.001 -0.057 -0.574
H 2.901 0.279 0.780
H 0.237 -1.945 0.697
N 2.020 0.008 -1.163
H -1.306 0.527 -3.398
C -0.660 -0.056 1.073
H -2.280 1.008 2.820
O -0.872 1.058 0.664
C 0.527 -0.896 0.664
C 3.083 0.450 -0.282
H 0.349 1.048 -2.954
H -3.221 0.216 1.541
O -1.446 -1.497 -1.246
S -0.248 -1.032 -1.995
H 1.325 -0.735 1.386
C -2.569 0.051 2.394
C 0.968 -0.529 -0.726
C -0.587 0.630 -2.589

C[Si](C)(C)[C@H](CCN1C[C@H]2CS[C@H]2[C@H]1C(F)F)c1ncc[nH]1, C15H25F2N3SSi:

Frequencies (harmonic, cm-1): 16, 39, 47, 54, 76, 82, 85, 107, 114, 121, 140, 144, 150, 160, 171, 182, 192, 216, 221, 232, 238, 251, 302, 331, 340, 351, 368, 408, 462, 502, 505, 564, 584, 622, 629, 634, 654, 684, 690, 699, 707, 715, 723, 737, 749, 769, 788, 797, 845, 862, 863, 868, 871, 878, 888, 906, 914, 934, 948, 976, 988, 1012, 1038, 1047, 1072, 1096, 1102, 1111, 1118, 1133, 1142, 1148, 1162, 1171, 1182, 1193, 1202, 1236, 1254, 1260, 1280, 1285, 1288, 1289, 1296, 1300, 1313, 1316, 1327, 1340, 1348, 1378, 1389, 1394, 1412, 1428, 1448, 1456, 1459, 1462, 1468, 1471, 1478, 1478, 1490, 1497, 1505, 1517, 1517, 1583, 2942, 2944, 2954, 3023, 3026, 3027, 3028, 3039, 3072, 3074, 3102, 3104, 3104, 3106, 3108, 3108, 3116, 3120, 3122, 3130, 3136, 3139, 3252, 3275, 3383
Zero-point energy: 1025.3 kJ/mol
Entropy at 298.15 K (vibrations below 60 cm^-1 counted as 60): 678.9 J/(mol K)
Rotational constants (GHz): 0.351, 0.197, 0.159

47
C[Si](C)(C)[C@H](CCN1C[C@H]2CS[C@H]2[C@H]1C(F)F)c1ncc[nH]1 C15H25F2N3SSi
H 2.662 0.236 -4.070
C -1.513 1.257 -0.322
C -1.841 -3.195 -0.509
S 0.456 -3.896 -0.079
C -1.080 -3.437 0.819
H -2.111 0.868 -1.149
C -1.055 -2.081 1.516
H -1.927 -2.008 2.187
H -3.162 -1.533 -0.080
C 2.020 0.196 -3.208
H -2.069 2.115 0.062
H -0.787 0.561 1.583
F 0.348 -2.990 3.150
H 0.413 -0.929 -0.710
H 1.087 -1.752 1.770
H -1.434 -4.232 1.465
H -2.098 -1.255 -1.472
H 2.776 4.304 0.124
H -0.441 2.634 -1.526
C 1.996 3.883 -0.514
C -2.153 -1.706 -0.484
H 2.810 1.909 1.874
C -1.492 0.241 0.821
N 1.321 1.302 -2.781
C 0.639 0.900 -1.722
H -0.777 4.207 1.242
H 1.552 0.683 1.859
N 0.881 -0.409 -1.451
H 2.466 3.410 -1.376
C 1.759 -0.875 -2.400
C -0.179 1.805 -0.860
H 0.567 4.093 2.373
H -0.645 2.818 2.324
C -0.704 -3.597 -1.466
H -0.895 -4.503 -2.034
H 2.657 0.833 0.485
Si 0.966 2.641 0.416
F 0.046 -0.832 3.202
H 2.105 -1.893 -2.408
H 1.381 4.706 -0.882
H -2.488 0.228 1.291
N -1.145 -1.124 0.413
H -0.376 -2.804 -2.136
H -2.740 -3.792 -0.636
C -0.074 3.513 1.707
C 2.093 1.393 1.233
C 0.185 -1.894 2.362

C#Cc1cccc2ccc(CC)cc12, C14H12:

Frequencies (harmonic, cm-1): 42, 72, 119, 124, 179, 204, 211, 286, 328, 375, 387, 440, 451, 488, 512, 550, 577, 582, 618, 660, 681, 708, 714, 762, 793, 803, 847, 869, 898, 912, 928, 979, 990, 991, 1046, 1081, 1088, 1097, 1165, 1183, 1214, 1229, 1262, 1281, 1295, 1354, 1359, 1405, 1412, 1417, 1478, 1491, 1494, 1505, 1515, 1545, 1623, 1636, 1676, 2160, 3037, 3040, 3085, 3117, 3120, 3166, 3179, 3182, 3186, 3196, 3209, 3461
Zero-point energy: 556.7 kJ/mol
Entropy at 298.15 K (vibrations below 60 cm^-1 counted as 60): 450.7 J/(mol K)
Rotational constants (GHz): 1.074, 0.547, 0.375

26
C#Cc1cccc2ccc(CC)cc12 C14H12
C -2.963 2.292 1.395
H 3.505 1.199 -1.384
C -2.847 -2.213 -0.494
H 1.129 -2.841 -1.001
H -3.256 3.228 1.803
C 1.825 -0.961 -0.272
C -3.208 -0.967 0.050
H 2.180 2.066 1.241
C -2.246 -0.034 0.381
C 0.160 0.597 0.489
C -0.512 -1.586 -0.379
H -3.618 -2.927 -0.745
H -1.241 -3.474 -1.121
C 3.105 1.950 -0.703
C 1.484 0.301 0.276
C -2.636 1.226 0.932
H -4.249 -0.728 0.214
C 2.569 1.299 0.570
C -0.864 -0.328 0.170
H 2.869 -1.199 -0.436
H 3.386 0.800 1.095
H 2.310 2.482 -1.224
C -1.526 -2.518 -0.703
H -0.120 1.554 0.911
C 0.859 -1.877 -0.588
H 3.901 2.658 -0.475